Computed proton affinities (gas phase, 298.15 K, machine-learned potential, ±0.5 kcal/mol)

O=C(NC(Cl)Br)c1ccccc1:

ion formed: atom, proton affinity (kcal/mol)
- [OH+]=C(NC(Cl)Br)c1ccccc1: O, 206.3

C#Cc1ccnc(CO)c1:

- C#Cc1cc[nH+]c(CO)c1: N, 227.2

CCC(=O)NC[N+](=O)[O-]:

- CCC(=[OH+])NC[N+](=O)[O-]: O, 200.7